Geometry of C=C(C)[C@H](O)C(=O)Cc1ccc(C#N)cc1, C13H13NO2, calculated (isolated molecules, Å, at the energy minimum):

29
C=C(C)[C@H](O)C(=O)Cc1ccc(C#N)cc1 C13H13NO2
C 0.6011 0.9121 -2.6981
C -0.1499 -0.0656 -2.1892
C -1.5254 0.1491 -1.6382
C 0.3752 -1.4835 -2.1393
O -0.5192 -2.3824 -2.7327
C 0.6409 -1.9020 -0.6976
O 0.0803 -2.8759 -0.2427
C 1.5948 -1.0699 0.1327
C 0.8283 -0.1572 1.0619
C 0.9272 1.2266 0.9372
C 0.2104 2.0665 1.7779
C -0.6217 1.5186 2.7541
C -1.3719 2.3815 3.6204
N -1.9790 3.0796 4.3172
C -0.7274 0.1324 2.8878
C -0.0037 -0.6967 2.0450
H 1.5798 0.7113 -3.1136
H 0.2479 1.9338 -2.7235
H -1.5798 -0.1531 -0.5894
H -2.2463 -0.4554 -2.1864
H -1.8117 1.1958 -1.7077
H 1.3432 -1.5143 -2.6555
H -0.7227 -3.0414 -2.0541
H 2.2421 -0.4805 -0.5136
H 2.2036 -1.7639 0.7120
H 1.5606 1.6498 0.1700
H 0.2877 3.1394 1.6808
H -1.3732 -0.2841 3.6469
H -0.0915 -1.7704 2.1379

Rotational constants (GHz): 1.041, 0.304, 0.279